Conformers (calculated, gas phase, atoms numbered as in the SMILES, hydrogens last, machine-learned potential, ±0.004 eV)

O=C[C@]12CCC[C@](F)(/C=N\O)[C@]1(NO)NCNC2:

| conformer | shape | ΔE (eV) |
| --- | --- | --- |
| 1 | O1-C2-C3-C4 -23°; C6-C7-C9-N10 149°; C9-N10-O11-H27 179°; C7-C12-N13-O14 -77°; C12-N13-O14-H29 57°; C2 on C3 axial; C18 on C3 equatorial; F8 on C7 equatorial; C9 on C7 axial; N13 on C12 axial; N15 on C12 equatorial; C2 on C3 axial; C4 on C3 equatorial; C7 on C12 equatorial; N13 on C12 axial | 0.000 |
| 2 | O1-C2-C3-C4 -23°; C6-C7-C9-N10 -4°; C9-N10-O11-H27 -176°; C7-C12-N13-O14 -76°; C12-N13-O14-H29 -125°; C2 on C3 axial; C18 on C3 equatorial; F8 on C7 equatorial; C9 on C7 axial; N13 on C12 axial; N15 on C12 equatorial; C2 on C3 axial; C4 on C3 equatorial; C7 on C12 equatorial; N13 on C12 axial | 0.054 |
| 3 | O1-C2-C3-C4 -24°; C6-C7-C9-N10 149°; C9-N10-O11-H27 -180°; C7-C12-N13-O14 -75°; C12-N13-O14-H29 -123°; C2 on C3 axial; C18 on C3 equatorial; F8 on C7 equatorial; C9 on C7 axial; N13 on C12 axial; N15 on C12 equatorial; C2 on C3 axial; C4 on C3 equatorial; C7 on C12 equatorial; N13 on C12 axial | 0.058 |
| 4 | O1-C2-C3-C4 -46°; C6-C7-C9-N10 -48°; C9-N10-O11-H27 -179°; C7-C12-N13-O14 -64°; C12-N13-O14-H29 -123° | 0.087 |
| 5 | O1-C2-C3-C4 -36°; C6-C7-C9-N10 65°; C9-N10-O11-H27 -180°; C7-C12-N13-O14 -75°; C12-N13-O14-H29 67° | 0.151 |

O=C[C@]12CCC[C@](F)(/C=N\O)[C@@]1(NO)NCNC2:

| conformer | shape | ΔE (eV) |
| --- | --- | --- |
| 1 | O1-C2-C3-C4 -128°; C6-C7-C9-N10 149°; C9-N10-O11-H27 -178°; C7-C12-N13-O14 166°; C12-N13-O14-H29 -35°; C2 on C3 equatorial; C18 on C3 axial; F8 on C7 axial; C9 on C7 equatorial; N13 on C12 axial; N15 on C12 equatorial; C2 on C3 axial; C4 on C3 equatorial; C7 on C12 axial; N13 on C12 equatorial; hydrogen bond O14-H···N15 1.97 Å; hydrogen bond N15-H···O11 2.20 Å; hydrogen bond N17-H···O1 2.22 Å | 0.000 |
| 2 | O1-C2-C3-C4 -30°; C6-C7-C9-N10 156°; C9-N10-O11-H27 -179°; C7-C12-N13-O14 91°; C12-N13-O14-H29 -110°; hydrogen bond N15-H···O11 2.26 Å | 0.258 |
| 3 | O1-C2-C3-C4 -12°; C6-C7-C9-N10 152°; C9-N10-O11-H27 -178°; C7-C12-N13-O14 80°; C12-N13-O14-H29 129°; hydrogen bond N13-H···O11 2.11 Å | 0.288 |

O=C[C@]12CCC[C@H]1CCCCS2:

| conformer | shape | ΔE (eV) |
| --- | --- | --- |
| 1 | O1-C2-C3-C4 138° | 0.000 |
| 2 | O1-C2-C3-C4 139° | 0.114 |
| 3 | O1-C2-C3-C4 139° | 0.191 |
| 4 | O1-C2-C3-C4 -114° | 0.192 |
| 5 | O1-C2-C3-C4 -114° | 0.270 |

O=C[C@]12CCCC[C@H]1[C@H]1CNCN[C@H]1C2:

| conformer | shape | ΔE (eV) |
| --- | --- | --- |
| 1 | O1-C2-C3-C4 125° | 0.000 |
| 2 | O1-C2-C3-C4 -7° | 0.038 |
| 3 | O1-C2-C3-C4 -8° | 0.086 |
| 4 | O1-C2-C3-C4 -120° | 0.086 |
| 5 | O1-C2-C3-C4 -136° | 0.131 |